Computed vibrations (isolated molecules, harmonic)

C=C[C@H](N/C=C/C(C)(C)C)C(=O)O, C10H17NO2:

Frequencies (harmonic, cm-1): 31, 41, 59, 86, 109, 118, 180, 211, 228, 242, 267, 291, 313, 324, 338, 350, 387, 425, 459, 490, 558, 572, 582, 645, 657, 693, 749, 803, 827, 920, 942, 951, 953, 960, 966, 972, 1009, 1020, 1033, 1051, 1057, 1137, 1160, 1216, 1245, 1263, 1277, 1306, 1319, 1339, 1346, 1365, 1388, 1396, 1401, 1426, 1448, 1486, 1490, 1495, 1509, 1510, 1522, 1528, 1691, 1723, 1828, 3021, 3023, 3029, 3061, 3095, 3099, 3105, 3105, 3109, 3110, 3136, 3158, 3175, 3194, 3253, 3571, 3764
Zero-point energy: 680 kJ/mol
Entropy at 298.15 K (vibrations below 60 cm^-1 counted as 60): 507.5 J/(mol K)
Rotational constants (GHz): 1.291, 0.416, 0.368

C=C[C@H](N/C=C\C(C)(C)C)C(=O)O, C10H17NO2:

Frequencies (harmonic, cm-1): 26, 38, 59, 72, 107, 112, 179, 208, 211, 250, 270, 286, 292, 330, 355, 382, 389, 419, 450, 540, 552, 586, 606, 618, 659, 705, 715, 740, 807, 920, 937, 944, 951, 953, 960, 963, 972, 1022, 1048, 1053, 1066, 1136, 1177, 1230, 1245, 1249, 1273, 1289, 1317, 1330, 1353, 1383, 1401, 1404, 1421, 1436, 1446, 1485, 1486, 1489, 1492, 1510, 1515, 1529, 1690, 1708, 1816, 2958, 3024, 3026, 3031, 3098, 3101, 3103, 3107, 3111, 3118, 3157, 3159, 3180, 3182, 3254, 3604, 3772
Zero-point energy: 679 kJ/mol
Entropy at 298.15 K (vibrations below 60 cm^-1 counted as 60): 509.5 J/(mol K)
Rotational constants (GHz): 1.379, 0.411, 0.356

C=C[C@H](N/C=C/C(C)(C)C)C(C)(C)C, C13H25N:

Frequencies (harmonic, cm-1): 27, 38, 56, 88, 98, 110, 184, 198, 221, 243, 244, 257, 275, 290, 298, 311, 314, 322, 346, 356, 361, 387, 395, 432, 459, 472, 494, 563, 582, 667, 699, 784, 805, 829, 910, 939, 941, 949, 950, 955, 959, 962, 966, 973, 989, 1023, 1031, 1051, 1052, 1056, 1058, 1172, 1201, 1210, 1243, 1246, 1277, 1286, 1304, 1312, 1321, 1335, 1338, 1374, 1395, 1398, 1399, 1401, 1424, 1426, 1453, 1485, 1485, 1489, 1490, 1494, 1496, 1500, 1509, 1509, 1511, 1518, 1527, 1530, 1686, 1722, 3002, 3019, 3022, 3025, 3026, 3028, 3030, 3094, 3096, 3098, 3100, 3102, 3103, 3103, 3104, 3107, 3108, 3108, 3114, 3129, 3150, 3162, 3175, 3241, 3562
Zero-point energy: 935 kJ/mol
Entropy at 298.15 K (vibrations below 60 cm^-1 counted as 60): 548.8 J/(mol K)
Rotational constants (GHz): 1.324, 0.295, 0.273

C=C[C@H](N/C=C\C(C)(C)C)C(C)(C)C, C13H25N:

Frequencies (harmonic, cm-1): 34, 41, 59, 88, 91, 102, 190, 201, 211, 220, 244, 263, 266, 278, 283, 290, 303, 328, 357, 370, 384, 386, 392, 413, 462, 477, 518, 570, 586, 637, 699, 702, 783, 796, 914, 928, 941, 947, 949, 950, 952, 953, 960, 960, 987, 1020, 1029, 1050, 1053, 1053, 1069, 1148, 1201, 1212, 1243, 1246, 1260, 1275, 1284, 1318, 1323, 1333, 1352, 1398, 1401, 1403, 1403, 1418, 1430, 1443, 1446, 1482, 1484, 1486, 1488, 1490, 1492, 1495, 1508, 1511, 1513, 1517, 1525, 1529, 1688, 1705, 3012, 3023, 3024, 3025, 3026, 3029, 3030, 3094, 3095, 3098, 3099, 3100, 3103, 3104, 3108, 3110, 3111, 3115, 3121, 3150, 3158, 3175, 3179, 3243, 3633
Zero-point energy: 934 kJ/mol
Entropy at 298.15 K (vibrations below 60 cm^-1 counted as 60): 550.9 J/(mol K)
Rotational constants (GHz): 1.089, 0.383, 0.338

C=C[C@H](N/C=C/C(C)(C)C)C(C)C, C12H23N:

Frequencies (harmonic, cm-1): 26, 41, 60, 68, 92, 117, 184, 195, 225, 237, 242, 254, 274, 290, 306, 312, 339, 347, 359, 373, 408, 452, 462, 507, 535, 603, 685, 733, 792, 830, 846, 909, 937, 941, 944, 949, 959, 964, 976, 981, 1009, 1030, 1046, 1050, 1073, 1094, 1167, 1196, 1200, 1218, 1243, 1261, 1299, 1310, 1311, 1330, 1332, 1347, 1372, 1380, 1395, 1399, 1407, 1421, 1424, 1456, 1485, 1490, 1491, 1495, 1496, 1502, 1509, 1509, 1510, 1521, 1526, 1692, 1722, 2956, 2998, 3020, 3022, 3028, 3033, 3038, 3094, 3097, 3103, 3104, 3105, 3107, 3108, 3109, 3109, 3114, 3124, 3139, 3162, 3189, 3233, 3546
Zero-point energy: 861 kJ/mol
Entropy at 298.15 K (vibrations below 60 cm^-1 counted as 60): 533.6 J/(mol K)
Rotational constants (GHz): 1.515, 0.313, 0.292

C=C[C@H](N/C=C\C(C)(C)C)C(C)C, C12H23N:

Frequencies (harmonic, cm-1): 41, 44, 59, 89, 98, 113, 191, 208, 214, 227, 240, 267, 270, 292, 298, 325, 362, 379, 383, 386, 411, 422, 463, 528, 573, 624, 653, 700, 717, 777, 871, 917, 925, 934, 941, 944, 949, 951, 960, 972, 1002, 1031, 1034, 1051, 1059, 1111, 1150, 1171, 1202, 1212, 1244, 1252, 1271, 1288, 1321, 1322, 1342, 1359, 1376, 1398, 1401, 1404, 1416, 1421, 1442, 1453, 1482, 1484, 1488, 1492, 1494, 1498, 1508, 1511, 1514, 1523, 1528, 1687, 1705, 2990, 3007, 3022, 3024, 3029, 3029, 3032, 3092, 3099, 3100, 3102, 3105, 3106, 3107, 3114, 3125, 3134, 3151, 3158, 3163, 3179, 3244, 3598
Zero-point energy: 862 kJ/mol
Entropy at 298.15 K (vibrations below 60 cm^-1 counted as 60): 528.3 J/(mol K)
Rotational constants (GHz): 1.365, 0.400, 0.351